Computed conformers (isolated molecules, atoms numbered as in the SMILES, hydrogens last, ±0.4 kJ/mol)

CN(C)[C@H]1CCC[C@@H](C#N)C1:

| conformer | shape | ΔE (kJ/mol) |
| --- | --- | --- |
| 1 | C1-N2-C4-C5 162°; N2 on C4 equatorial; C9 on C8 equatorial | 0.0 |
| 2 | C1-N2-C4-C5 -54°; N2 on C4 equatorial; C9 on C8 equatorial | 0.3 |
| 3 | C1-N2-C4-C5 -48° | 23.6 |
| 4 | C1-N2-C4-C5 -52° | 24.7 |
| 5 | C1-N2-C4-C5 60° | 25.1 |

CC(=O)[C@H](N)[C@]12CC[C@@H](C#Cc3ccccc3)[C@H]1OCNC2:

| conformer | shape | ΔE (kJ/mol) |
| --- | --- | --- |
| 1 | C1-C2-C4-N5 -138°; C2-C4-N5-H27 70°; C2-C4-C6-C7 75°; C4 on C6 axial; C7 on C6 equatorial; C9 on C18 axial | 0.0 |
| 2 | C1-C2-C4-N5 17°; C2-C4-N5-H27 -171°; C2-C4-C6-C7 -64°; C4 on C6 axial; C7 on C6 equatorial; C9 on C18 axial; hydrogen bond N5-H···O19 2.24 Å | 0.1 |
| 3 | C1-C2-C4-N5 34°; C2-C4-N5-H27 166°; C2-C4-C6-C7 -178° | 4.0 |
| 4 | C1-C2-C4-N5 -136°; C2-C4-N5-H27 83°; C2-C4-C6-C7 -172° | 6.1 |
| 5 | C1-C2-C4-N5 -140°; C2-C4-N5-H27 -37°; C2-C4-C6-C7 -64°; C4 on C6 axial; C7 on C6 axial; C9 on C18 axial | 6.1 |

CC(=O)[C@H](N)[C@]12CC[C@@H](C#Cc3ccccc3)[C@@H]1OCNC2:

| conformer | shape | ΔE (kJ/mol) |
| --- | --- | --- |
| 1 | C1-C2-C4-N5 23°; C2-C4-N5-H27 71°; C2-C4-C6-C7 -74°; C4 on C6 axial; C7 on C6 equatorial; C9 on C18 equatorial; hydrogen bond N5-H···O19 2.07 Å; hydrogen bond N21-H···N5 2.29 Å | 0.0 |
| 2 | C1-C2-C4-N5 -134°; C2-C4-N5-H27 -42°; C2-C4-C6-C7 62°; C4 on C6 axial; C7 on C6 equatorial; C9 on C18 equatorial | 4.1 |
| 3 | C1-C2-C4-N5 -158°; C2-C4-N5-H27 -15°; C2-C4-C6-C7 -93°; C4 on C6 axial; C7 on C6 equatorial; C9 on C18 equatorial; hydrogen bond N5-H···O3 2.11 Å; hydrogen bond N5-H···O19 1.99 Å | 9.0 |
| 4 | C1-C2-C4-N5 -130°; C2-C4-N5-H27 -45°; C2-C4-C6-C7 61°; C4 on C6 axial; C7 on C6 equatorial; C9 on C18 equatorial | 9.6 |
| 5 | C1-C2-C4-N5 29°; C2-C4-N5-H27 55°; C2-C4-C6-C7 161°; C4 on C6 axial; C7 on C6 equatorial; C9 on C18 equatorial; hydrogen bond N21-H···O3 2.05 Å | 15.1 |

CC(=O)[C@H](N)[C@@]12CC[C@H](C#Cc3ccccc3)[C@H]1OCNC2:

| conformer | shape | ΔE (kJ/mol) |
| --- | --- | --- |
| 1 | C1-C2-C4-N5 -136°; C2-C4-N5-H27 -42°; C2-C4-C6-C7 -162°; C4 on C6 axial; C7 on C6 equatorial; C9 on C18 equatorial; hydrogen bond N21-H···O3 2.11 Å | 0.0 |
| 2 | C1-C2-C4-N5 -136°; C2-C4-N5-H27 -41°; C2-C4-C6-C7 -163°; C4 on C6 axial; C7 on C6 equatorial; C9 on C18 equatorial; hydrogen bond N21-H···O3 2.11 Å | 0.4 |
| 3 | C1-C2-C4-N5 -131°; C2-C4-N5-H27 -166°; C2-C4-C6-C7 -164°; C4 on C6 axial; C7 on C6 equatorial; C9 on C18 equatorial; hydrogen bond N21-H···O3 2.09 Å | 4.3 |
| 4 | C1-C2-C4-N5 50°; C2-C4-N5-H27 63°; C2-C4-C6-C7 100°; C4 on C6 axial; C7 on C6 equatorial; C9 on C18 equatorial; hydrogen bond N21-H···O3 2.27 Å | 9.8 |
| 5 | C1-C2-C4-N5 -130°; C2-C4-N5-H27 -42°; C2-C4-C6-C7 82°; C4 on C6 axial; C7 on C6 equatorial; C9 on C18 equatorial | 13.1 |